# Computed conformers (isolated molecules, atoms numbered as in the SMILES, hydrogens last, from a machine-learned potential, ±0.004 eV)

## C[C@@]12CCOC[C@H]1CC[C@@](Br)(Oc1cnno1)[C@@H]2C#N

{"conformer": "1", "shape": "C9-C10-O12-C13 179°; C10-O12-C13-C14 15°; C1 on C2 axial; C18 on C2 equatorial; C8 on C7 equatorial; C1 on C2 axial; C3 on C2 equatorial; C6 on C7 equatorial; Br11 on C10 equatorial; O12 on C10 axial; C19 on C18 axial", "energy_above_the_lowest_ev": 0.000}
{"conformer": "2", "shape": "C9-C10-O12-C13 -168°; C10-O12-C13-C14 147°; C1 on C2 axial; C18 on C2 equatorial; C8 on C7 equatorial; C1 on C2 axial; C3 on C2 equatorial; C6 on C7 equatorial; Br11 on C10 equatorial; O12 on C10 axial; C19 on C18 axial", "energy_above_the_lowest_ev": 0.013}
{"conformer": "3", "shape": "C9-C10-O12-C13 -54°; C10-O12-C13-C14 177°; C1 on C2 axial; C18 on C2 equatorial; C8 on C7 equatorial; C1 on C2 axial; C3 on C2 equatorial; C6 on C7 equatorial; Br11 on C10 equatorial; O12 on C10 axial; C19 on C18 axial", "energy_above_the_lowest_ev": 0.077}
{"conformer": "4", "shape": "C9-C10-O12-C13 179°; C10-O12-C13-C14 16°", "energy_above_the_lowest_ev": 0.156}

## C[C@@]12CCOC[C@@H]1CC[C@@](S)(OC(F)(F)F)[C@@H]2C(N)=O

{"conformer": "1", "shape": "C9-C10-S11-H35 -154°; C9-C10-O12-C13 -42°; C10-O12-C13-F14 80°; C10-C17-C18-N19 108°; C17-C18-N19-H37 -20°; C1 on C2 axial; C17 on C2 equatorial; C8 on C7 axial; C1 on C2 equatorial; C3 on C2 axial; C6 on C7 equatorial; S11 on C10 axial; O12 on C10 equatorial; C18 on C17 equatorial", "energy_above_the_lowest_ev": 0.000}
{"conformer": "2", "shape": "C9-C10-S11-H35 -159°; C9-C10-O12-C13 31°; C10-O12-C13-F14 -69°; C10-C17-C18-N19 111°; C17-C18-N19-H37 -172°; C1 on C2 axial; C17 on C2 equatorial; C8 on C7 axial; C1 on C2 equatorial; C3 on C2 axial; C6 on C7 equatorial; S11 on C10 axial; O12 on C10 equatorial; C18 on C17 equatorial", "energy_above_the_lowest_ev": 0.042}
{"conformer": "3", "shape": "C9-C10-S11-H35 40°; C9-C10-O12-C13 -45°; C10-O12-C13-F14 -44°; C10-C17-C18-N19 107°; C17-C18-N19-H37 -22°; C1 on C2 axial; C17 on C2 equatorial; C8 on C7 axial; C1 on C2 equatorial; C3 on C2 axial; C6 on C7 equatorial; S11 on C10 axial; O12 on C10 equatorial; C18 on C17 equatorial", "energy_above_the_lowest_ev": 0.078}
{"conformer": "4", "shape": "C9-C10-S11-H35 45°; C9-C10-O12-C13 33°; C10-O12-C13-F14 -70°; C10-C17-C18-N19 109°; C17-C18-N19-H37 -17°; C1 on C2 axial; C17 on C2 equatorial; C8 on C7 axial; C1 on C2 equatorial; C3 on C2 axial; C6 on C7 equatorial; S11 on C10 axial; O12 on C10 equatorial; C18 on C17 equatorial", "energy_above_the_lowest_ev": 0.133}
{"conformer": "5", "shape": "C9-C10-S11-H35 -55°; C9-C10-O12-C13 -45°; C10-O12-C13-F14 -44°; C10-C17-C18-N19 132°; C17-C18-N19-H37 -174°; C1 on C2 equatorial; C17 on C2 axial; C8 on C7 equatorial; C1 on C2 axial; C3 on C2 equatorial; C6 on C7 axial; S11 on C10 equatorial; O12 on C10 axial; C18 on C17 axial", "energy_above_the_lowest_ev": 0.243}

## C[C@@]12CCOC[C@@H]1CC[C@@](S)(OC(F)(F)F)[C@H]2C(N)=O

{"conformer": "1", "shape": "C9-C10-S11-H35 53°; C9-C10-O12-C13 -161°; C10-O12-C13-F14 -38°; C10-C17-C18-N19 -114°; C17-C18-N19-H37 172°; C1 on C2 axial; C17 on C2 equatorial; C8 on C7 axial; C1 on C2 equatorial; C3 on C2 axial; C6 on C7 equatorial; S11 on C10 axial; O12 on C10 equatorial; C18 on C17 axial", "energy_above_the_lowest_ev": 0.000}
{"conformer": "2", "shape": "C9-C10-S11-H35 -166°; C9-C10-O12-C13 -160°; C10-O12-C13-F14 86°; C10-C17-C18-N19 -114°; C17-C18-N19-H37 17°; C1 on C2 axial; C17 on C2 equatorial; C8 on C7 axial; C1 on C2 equatorial; C3 on C2 axial; C6 on C7 equatorial; S11 on C10 axial; O12 on C10 equatorial; C18 on C17 axial", "energy_above_the_lowest_ev": 0.014}
{"conformer": "3", "shape": "C9-C10-S11-H35 51°; C9-C10-O12-C13 -39°; C10-O12-C13-F14 75°; C10-C17-C18-N19 -115°; C17-C18-N19-H37 21°; C1 on C2 axial; C17 on C2 equatorial; C8 on C7 axial; C1 on C2 equatorial; C3 on C2 axial; C6 on C7 equatorial; S11 on C10 axial; O12 on C10 equatorial; C18 on C17 axial", "energy_above_the_lowest_ev": 0.017}
{"conformer": "4", "shape": "C9-C10-S11-H35 40°; C9-C10-O12-C13 -52°; C10-O12-C13-F14 -37°; C10-C17-C18-N19 40°; C17-C18-N19-H37 -175°; hydrogen bond N19-H···O12 2.04 Å", "energy_above_the_lowest_ev": 0.161}

## C[C@@]12CCOC[C@@H]1CC[C@](S)(OC(F)(F)F)[C@@H]2C(N)=O

{"conformer": "1", "shape": "C9-C10-S11-H35 -172°; C9-C10-O12-C13 44°; C10-O12-C13-F14 165°; C10-C17-C18-N19 107°; C17-C18-N19-H37 -20°; C1 on C2 axial; C17 on C2 equatorial; C8 on C7 axial; C1 on C2 equatorial; C3 on C2 axial; C6 on C7 equatorial; S11 on C10 equatorial; O12 on C10 axial; C18 on C17 equatorial", "energy_above_the_lowest_ev": 0.000}
{"conformer": "2", "shape": "C9-C10-S11-H35 134°; C9-C10-O12-C13 49°; C10-O12-C13-F14 38°; C10-C17-C18-N19 -68°; C17-C18-N19-H37 172°; hydrogen bond N19-H···O12 2.17 Å", "energy_above_the_lowest_ev": 0.145}
{"conformer": "3", "shape": "C9-C10-S11-H35 -38°; C9-C10-O12-C13 48°; C10-O12-C13-F14 162°; C10-C17-C18-N19 101°; C17-C18-N19-H37 -171°", "energy_above_the_lowest_ev": 0.229}
{"conformer": "4", "shape": "C9-C10-S11-H35 -173°; C9-C10-O12-C13 43°; C10-O12-C13-F14 -77°; C10-C17-C18-N19 105°; C17-C18-N19-H37 -17°", "energy_above_the_lowest_ev": 0.230}
{"conformer": "5", "shape": "C9-C10-S11-H35 -52°; C9-C10-O12-C13 162°; C10-O12-C13-F14 38°; C10-C17-C18-N19 117°; C17-C18-N19-H37 -172°", "energy_above_the_lowest_ev": 0.256}

## C[C@@]12CN[C@@H]1[C@@H](O)C[C@H](F)C[C@@](S)(Br)C2

{"conformer": "1", "shape": "C5-C6-O7-H24 69°; C11-C12-S13-H30 57°", "energy_above_the_lowest_ev": 0.000}
{"conformer": "2", "shape": "C5-C6-O7-H24 68°; C11-C12-S13-H30 -64°", "energy_above_the_lowest_ev": 0.023}
{"conformer": "3", "shape": "C5-C6-O7-H24 176°; C11-C12-S13-H30 178°", "energy_above_the_lowest_ev": 0.033}
{"conformer": "4", "shape": "C5-C6-O7-H24 -89°; C11-C12-S13-H30 57°", "energy_above_the_lowest_ev": 0.081}
{"conformer": "5", "shape": "C5-C6-O7-H24 -85°; C11-C12-S13-H30 -63°", "energy_above_the_lowest_ev": 0.107}

## C[C@@]12CN[C@@H]1[C@@H](O)C[C@H](F)C[C@](S)(Br)C2

{"conformer": "1", "shape": "C5-C6-O7-H24 -165°; C11-C12-S13-H30 -57°", "energy_above_the_lowest_ev": 0.000}
{"conformer": "2", "shape": "C5-C6-O7-H24 -176°; C11-C12-S13-H30 -72°", "energy_above_the_lowest_ev": 0.050}
{"conformer": "3", "shape": "C5-C6-O7-H24 -40°; C11-C12-S13-H30 -59°", "energy_above_the_lowest_ev": 0.070}